**Calculated isomers (isolated molecules, 298.15 K)**

C17H38N2O2P2Si (±0.015 eV):

isomer: enthalpy above the lowest of these (eV)
- CC[C@@]1(N(C)C)N[C@@H](P(C)C)[C@@](C)(C(=O)O)[C@@]1(P(C)C)[Si](C)(C)C: 0.000
- CC[C@@]1(N(C)C)N[C@@H](P(C)C)[C@@](C)(C(=O)O)[C@]1(P(C)C)[Si](C)(C)C: 0.009
- CC[C@@]1(N(C)C)N[C@H](P(C)C)[C@@](C)(C(=O)O)[C@@]1(P(C)C)[Si](C)(C)C: 0.136
- CC[C@@]1(N(C)C)N[C@@H](P(C)C)[C@](C)(C(=O)O)[C@@]1(P(C)C)[Si](C)(C)C: 0.148

C8H8N2O5 (±0.011 eV):

- COC(=O)N1[C@@H](C=O)[C@@H]1C(=O)OCC#N: 0.000
- COC(=O)N1[C@H](C(=O)OCC#N)[C@@H]1C=O: 0.041

C12H22ClN3O3S (±0.013 eV):

- NS(=O)(=O)[C@@]1(CCl)NCC[C@@H]2CCCC[C@H](C=O)[C@@H]2N1: 0.000
- NS(=O)(=O)[C@@]1(CCl)NCC[C@H]2CCCC[C@@H](C=O)[C@@H]2N1: 0.128
- NS(=O)(=O)[C@@]1(CCl)NCC[C@@H]2CCCC[C@@H](C=O)[C@H]2N1: 0.134
- NS(=O)(=O)[C@@]1(CCl)NCC[C@H]2CCCC[C@@H](C=O)[C@H]2N1: 0.185

C6H10BrNOS (±0.009 eV):

- NC(=O)[C@@H]1CCS[C@@H](Br)C1: 0.000
- NC(=O)[C@@H]1CCS[C@H](Br)C1: 0.115

C7H11NO3 (±0.009 eV):

- O=C(O)[C@@H]1CC[C@H](/C=N/O)C1: 0.000
- O=C(O)[C@@H]1CC[C@@H](/C=N/O)C1: 0.012
- O=C(O)[C@@H]1CC[C@H](/C=N\O)C1: 0.029
- O=C(O)[C@@H]1CC[C@@H](/C=N\O)C1: 0.038

C10H10N2O3 (±0.03 eV):

- NC(=O)[C@@H]1COC(=O)[C@H]1c1ccncc1: 0.000
- N#C[C@@](O)(CC(=O)O)c1ccc(N)cc1: 0.277
- COC(=O)C[C@@](O)(C#N)c1ccncc1: 1.047
- CC(=O)CC(=N)c1ccc([N+](=O)[O-])cc1: 3.589
- Cc1ccc([C@@](O)(C#N)C[N+](=O)[O-])cc1: 3.668
- C=C[C@@H](OC=N)c1ccc([N+](=O)[O-])cc1: 4.350
- C=CC/C(=N\O)c1ccc([N+](=O)[O-])cc1: 5.364
- O=[N+]([O-])c1ccc([C@@H]2N[C@H]2[C@H]2CO2)cc1: 5.506

C5H9ClOS (±0.008 eV):

- CSC/C(O)=C/CCl: 0.000
- CSC/C(O)=C\CCl: 0.044

C8H10N4S (±0.01 eV):

- c1nnc2c(n1)S[C@@H]1CCN[C@@H]1C2: 0.000
- c1nnc2c(n1)S[C@@H]1CCN[C@H]1C2: 0.024